Computed electron affinities of radicals (gas phase, 298.15 K, ±3 kJ/mol):

radical	anion	electron affinity (kJ/mol)
CS(=O)(=O)[CH]CC(CC(F)(F)F)[N+](=O)[O-]	CS(=O)(=O)[CH-]CC(CC(F)(F)F)[N+](=O)[O-]	269.4
[CH2]S(=O)(=O)CCC(CC(F)(F)F)[N+](=O)[O-]	[CH2-]S(=O)(=O)CCC(CC(F)(F)F)[N+](=O)[O-]	272.4